Calculated positions (Å) and forces (eV/Å, ±0.009), a distorted molecule. Atoms in the order of the SMILES, hydrogens last

O=C(O)CCOC(=O)/C=C/c1ccc(F)cc1

Energy above the relaxed shape: 6.392 eV

atom x y z Fx Fy Fz
O1 4.904 0.474 -0.993 -0.394 -2.409 -1.410
C2 4.368 -0.515 -1.541 -2.909 11.407 -2.728
O3 4.447 -1.653 -1.173 -3.950 -7.247 -1.765
C4 3.194 -0.257 -2.749 1.855 -0.097 6.726
C5 2.686 1.101 -2.599 -6.400 1.213 0.042
O6 1.829 1.202 -1.337 -1.949 -1.932 -1.989
C7 0.533 0.494 -1.524 2.586 1.805 4.366
O8 0.090 -0.133 -2.392 0.203 -1.263 -4.631
C9 -0.208 0.458 -0.278 2.619 4.235 4.512
C10 -1.470 0.083 -0.170 -0.081 -1.803 1.795
C11 -2.207 -0.080 1.099 -1.441 0.687 1.243
C12 -1.866 0.689 2.264 -1.355 -0.893 0.338
C13 -2.740 0.666 3.388 -0.594 -1.253 2.077
C14 -3.974 -0.196 3.409 9.460 1.555 -11.828
F15 -4.606 -0.263 4.381 -6.554 -0.783 9.319
C16 -4.277 -0.986 2.179 2.344 3.706 4.687
C17 -3.432 -0.915 1.149 3.544 2.899 -0.229
H18 5.171 -1.714 -0.694 5.421 -0.987 4.334
H19 3.747 -0.235 -3.545 2.898 -0.707 -5.087
H20 2.570 -1.095 -2.599 -1.146 -0.407 -0.499
H21 3.336 1.973 -2.454 0.064 -0.753 -0.706
H22 1.691 1.209 -3.450 3.543 0.178 1.766
H23 0.338 1.050 0.696 -1.489 -1.827 -2.848
H24 -1.808 -0.511 -0.963 -0.978 -0.346 -1.387
H25 -0.942 1.277 2.369 -0.597 -0.324 -0.390
H26 -2.371 1.124 4.468 -1.197 -0.998 -3.045
H27 -5.117 -1.520 2.290 -2.897 -2.181 -0.362
H28 -3.663 -1.365 0.267 -0.606 -1.476 -2.303